Isomers, calculated (isolated molecules, 298.15 K)

**C15H18O (±0.011 eV)**

isomer: enthalpy above the lowest of these (eV)
C=C(CO/C=C\c1ccccc1)C1CCC1: 0.000
C=C(CO/C=C/c1ccccc1)C1CCC1: 0.026

**C10H19PS (±0.02 eV)**

CP(C)[C@@H]1CC[C@H]2CSC[C@@H]2C1: 0.000
CP(C)[C@@H]1C[C@H]2CCCCS[C@H]21: 0.994
C=C[C@@H](S/C=C/P(C)C)C(C)C: 1.504
C=C[C@@H](C[C@H](C=C)P(C)C)SC: 1.626

**C7H13NO2 (±0.02 eV)**

N[C@@H]1C[C@H](CO)CCC1=O: 0.000
NC[C@@H]1CC[C@H]1CC(=O)O: 0.105
CCC(=O)/C=C/[C@@H](O)CN: 0.603
CC(=O)C[C@@H](N)C[C@H]1CO1: 1.165

**C13H19N2OP (±0.03 eV)**

CP(C)[C@@H]1[C@@H](Cc2ccncc2)[C@@H]2NCO[C@@H]21: 0.000
C#C[C@@]12CCC[C@@H](C)[C@]1(O)[C@@]2(C#N)NP(C)C: 1.243

**C12H12ClFO2 (±0.03 eV)**

C=C[C@@H](OC(=O)CCCl)c1ccc(F)cc1: 0.000
C=C[C@@H](CCl)OC(=O)Cc1ccc(F)cc1: 0.035
C=C[C@@H](OC(=O)CCF)c1ccc(Cl)cc1: 0.069
C=C[C@@H](CF)OC(=O)Cc1ccc(Cl)cc1: 0.099

**C11H11F3 (±0.03 eV)**

FC(F)(F)[C@@H]1CC[C@H]1c1ccccc1: 0.000
Cc1ccc([C@@H]2C[C@H]2C(F)(F)F)cc1: 0.040
FC(F)(F)[C@@H]1C[C@H]1Cc1ccccc1: 0.121
C[C@@H]1C[C@H]1c1ccc(C(F)(F)F)cc1: 0.145
(4-(trifluoromethyl)phenyl)cyclobutane (FC(F)(F)c1ccc(C2CCC2)cc1): 0.179
Fc1ccc([C@@H]2CC[C@H]2C(F)F)cc1: 0.554

**C5H8F4N2O2 (±0.02 eV)**

N[C@@H](OC(F)(F)F)C(=O)NCCF: 0.000
N[C@@H](CF)C(=O)NCOC(F)(F)F: 0.045

**C8H19NSi (±0.02 eV)**

C[Si](C)(C)N1CCCCC1: 0.000
C[Si](C)(C)[C@@H]1CC[C@H](N)C1: 0.536
C[Si](C)(C)[C@@H]1CCC[C@H]1N: 0.541
C[C@@]1([Si](C)(C)C)CCCN1: 0.789
CN(C[Si](C)(C)C)C1CC1: 1.985